Relaxed molecules: computed positions (bohr); atoms in the order of the SMILES, hydrogens last

atom,x (bohr),y (bohr),z (bohr)
N1,-6.818,-3.481,-2.152
C2,-5.479,-3.707,0.260
C3,-3.884,-1.451,0.955
C4,-4.939,0.606,2.222
C5,-3.494,2.740,2.723
C6,-0.981,2.844,1.966
C7,0.119,0.804,0.703
C8,2.793,0.898,-0.111
C9,4.340,-1.234,0.069
C10,6.847,-1.141,-0.707
C11,7.849,1.085,-1.677
C12,6.328,3.219,-1.866
C13,3.821,3.126,-1.089
C14,-1.360,-1.328,0.220
H15,-5.552,-3.177,-3.556
H16,-7.938,-1.930,-2.117
H17,-6.886,-4.044,1.728
H18,-4.292,-5.387,0.160
H19,-6.895,0.532,2.819
H20,-4.316,4.321,3.722
H21,0.149,4.491,2.395
H22,3.583,-2.960,0.859
H23,8.021,-2.805,-0.539
H24,9.798,1.156,-2.281
H25,7.086,4.954,-2.635
H26,2.636,4.780,-1.280
H27,-0.536,-2.909,-0.789

Bonds of each atom but hydrogen, with their lengths:
N1: C2 2.768, H15 1.915, H16 1.913
C2: N1 2.768, C3 2.849, H17 2.061, H18 2.059
C3: C2 2.849, C4 2.636, C14 2.632
C4: C3 2.636, C5 2.625, H19 2.046
C5: C4 2.625, C6 2.627, H20 2.043
C6: C5 2.627, C7 2.639, H21 2.043
C7: C6 2.639, C8 2.797, C14 2.639
C8: C7 2.797, C9 2.640, C13 2.641
C9: C8 2.640, C10 2.626, H22 2.044
C10: C9 2.626, C11 2.627, H23 2.043
C11: C10 2.627, C12 2.627, H24 2.042
C12: C11 2.627, C13 2.626, H25 2.044
C13: C8 2.641, C12 2.626, H26 2.044
C14: C3 2.632, C7 2.639, H27 2.049

Aromatic bonds: C3:C4, C3:C14, C4:C5, C5:C6, C6:C7, C7:C14, C8:C9, C8:C13, C9:C10, C10:C11, C11:C12, C12:C13

SMILES: NCc1cccc(-c2ccccc2)c1


atom,x (bohr),y (bohr),z (bohr)
C1,-5.622,5.866,1.247
C2,-3.360,5.201,-0.329
O3,-3.523,4.206,-2.380
C4,-0.817,5.887,0.807
C5,1.413,4.571,-0.373
O6,3.283,5.637,-1.039
O7,1.287,1.995,-0.787
C8,-0.409,0.434,0.395
O9,-1.502,0.984,2.305
C10,-0.587,-2.028,-0.985
C11,1.936,-3.394,-1.095
C12,1.956,-6.154,-2.040
C13,4.005,-6.721,-0.041
C14,3.123,-4.340,1.400
H15,-7.341,5.605,0.160
H16,-5.490,7.805,1.928
H17,-5.639,4.629,2.896
H18,-0.843,5.509,2.829
H19,-0.504,7.906,0.536
H20,-1.261,-1.623,-2.894
H21,-1.988,-3.175,-0.009
H22,3.303,-2.271,-2.147
H23,2.391,-6.494,-4.019
H24,0.183,-7.095,-1.566
H25,5.893,-6.467,-0.815
H26,3.916,-8.524,0.940
H27,4.544,-3.159,2.301
H28,1.656,-4.800,2.773

Bonds of each atom but hydrogen, with their lengths:
C1: C2 2.836, H15 2.051, H16 2.059, H17 2.061
C2: C1 2.836, O3 2.285, C4 2.868
O3: C2 2.285
C4: C2 2.868, C5 2.846, H18 2.057, H19 2.061
C5: C4 2.846, O6 2.253, O7 2.612
O6: C5 2.253
O7: C5 2.612, C8 2.590
C8: O7 2.590, O9 2.268, C10 2.828
O9: C8 2.268
C10: C8 2.828, C11 2.871, H20 2.065, H21 2.057
C11: C10 2.871, C12 2.917, C14 2.920, H22 2.058
C12: C11 2.917, C13 2.918, H23 2.055, H24 2.062
C13: C12 2.918, C14 2.920, H25 2.056, H26 2.055
C14: C11 2.920, C13 2.920, H27 2.056, H28 2.061

Double bonds: C2=O3, C5=O6, C8=O9

SMILES: CC(=O)CC(=O)OC(=O)CC1CCC1